Calculated electron affinities of radicals (gas phase, 298.15 K, ±1.9 kJ/mol)

| radical | anion | electron affinity (kJ/mol) |
| --- | --- | --- |
| O=C([CH]O)OCC1CC1 | O=C([CH-]O)OCC1CC1 | 121 |
| [O]CC(=O)OCC1CC1 | O=C(C[O-])OCC1CC1 | 236 |
| O=C([CH]O)OCCO | O=C([CH-]O)OCCO | 167 |
| [O]CC(=O)OCCO | O=C(C[O-])OCCO | 237 |
| [O]CCOC(=O)CO | O=C(CO)OCC[O-] | 225 |